# Computed deprotonation enthalpies (gas phase, 298.15 K, ±0.6 kcal/mol)

## O=C(CCl)OC(=O)Cc1ccc([N+](=O)[O-])cc1

| ion formed | atom | deprotonation enthalpy (kcal/mol) |
| --- | --- | --- |
| O=C([CH-]c1ccc([N+](=O)[O-])cc1)OC(=O)CCl | C | 320.2 |
| O=C([CH-]Cl)OC(=O)Cc1ccc([N+](=O)[O-])cc1 | C | 336.0 |

## O=C(CO)OC(=O)CCl

| ion formed | atom | deprotonation enthalpy (kcal/mol) |
| --- | --- | --- |
| O=C([CH-]Cl)OC(=O)CO | C | 338.9 |
| O=C([CH-]O)OC(=O)CCl | C | 344.8 |
| O=C(C[O-])OC(=O)CCl | O | 357.8 |